# Acidities, computed (isolated molecules, 298.15 K, machine-learned potential, ±0.6 kcal/mol)

## NC#CN1CC1

ion formed	atom	deprotonation enthalpy (kcal/mol)
[NH-]C#CN1CC1	N	362.4

## NC(=O)C(=NC1(C(F)(F)F)CCCC1)c1cncnn1

ion formed	atom	deprotonation enthalpy (kcal/mol)
[NH-]C(=O)C(=NC1(C(F)(F)F)CCCC1)c1cncnn1	N	339.9